# Electron affinities of radicals (calculated, isolated molecules, 298.15 K, ±2 kJ/mol)

radical,anion,electron affinity (kJ/mol)
[C]#CCC(O)(O)C#CC,[C-]#CCC(O)(O)C#CC,344.7
C#CCC([O])(O)C#CC,C#CCC([O-])(O)C#CC,284.0